# Calculated reaction energies (gas phase, 298.15 K, machine-learned potential, ±0.6 kcal/mol)

| reaction | ΔH (kcal/mol) |
| --- | --- |
| C=C(C)NC(=S)NP(C)C + Cl (hydrogen chloride) → CC(CCl)NC(=S)NP(C)C | -16.3 |
| C=C(C)NC(=S)NP(C)C + C (methane) → C=CNC(=S)NP(C)C + CC (ethane) | 2.4 |
| C=C(C)NC(=S)NP(C)C + Br (hydrogen bromide) → CP(C)NC(=S)NC(C)(C)Br | -17.3 |
| C=C(C)NC(=S)NP(C)C + ClCl (chlorine) → C=C(C)NC(=S)NP(C)CCl + Cl (hydrogen chloride) | -27.8 |
| C=C(C)NC(=S)NP(C)C + C=CC=C (1,3-butadiene) → CP(C)NC(=S)NC1(C)CC=CCC1 | -40.4 |
| C=C(C)NC(=S)NP(C)C + BrBr (bromine) → CP(C)NC(=S)NC(C)(Br)CBr | -25.6 |
| C=C(C)NC(=S)NP(C)C + O (water) → CC(CO)NC(=S)NP(C)C | -8.9 |
| C=C(C)NC(=S)NP(C)C + ClCl (chlorine) → C=C(CCl)NC(=S)NP(C)C + Cl (hydrogen chloride) | -26.2 |
| C=C(C)NC(=S)NS(C)=O + ClCl (chlorine) → C=C(CCl)NC(=S)NS(C)=O + Cl (hydrogen chloride) | -26.0 |
| C=C(C)NC(=S)NS(C)=O + O (water) → CC(CO)NC(=S)NS(C)=O | -8.0 |
| C=C(C)NC(=S)NS(C)=O + BrBr (bromine) → CS(=O)NC(=S)NC(C)(Br)CBr | -25.5 |
| C=C(C)NC(=S)NS(C)=O + C (methane) → C=CNC(=S)NS(C)=O + CC (ethane) | 4.4 |
| C=C(C)NC(=S)NS(C)=O + [H][H] (hydrogen) → CC(C)NC(=S)NS(C)=O | -29.8 |
| C=C(C)NC(=S)NS(C)=O + Cl (hydrogen chloride) → CC(CCl)NC(=S)NS(C)=O | -12.8 |
| C=C(C)NC(=S)NS(C)=O + Cl (hydrogen chloride) → CS(=O)NC(=S)NC(C)(C)Cl | -15.0 |
| C=C(C)NC(=S)NS(C)=O + ClCl (chlorine) → C=C(C)NC(=S)NS(=O)CCl + Cl (hydrogen chloride) | -24.6 |
| C=CCNC(N)=S + [H][H] (hydrogen) → CCCNC(N)=S | -30.4 |
| C=CCNC(N)=S + Br (hydrogen bromide) → NC(=S)NCCCBr | -17.9 |
| C=CCNC(N)=S + Cl (hydrogen chloride) → NC(=S)NCCCCl | -16.3 |
| C=CCNC(N)=S + Cl (hydrogen chloride) → CC(Cl)CNC(N)=S | -19.6 |
| C=CCNC(N)=S + BrBr (bromine) → NC(=S)NCC(Br)CBr | -29.5 |
| C=CCNC(N)=S + C (methane) → C=C (ethylene) + CCNC(N)=S | 4.9 |
| C=CCNC(N)=S + ClCl (chlorine) → C=CC(Cl)NC(N)=S + Cl (hydrogen chloride) | -30.1 |
| C=CCNC(N)=S + Br (hydrogen bromide) → CC(Br)CNC(N)=S | -21.5 |
| C=CNC(=S)NC1CCC1 + [H][H] (hydrogen) → CCNC(=S)NC1CCC1 | -27.7 |
| C=CNC(=S)NC1CCC1 + Br (hydrogen bromide) → S=C(NCCBr)NC1CCC1 | -16.2 |
| C=CNC(=S)NC1CCC1 + [H][H] (hydrogen) → C=CNC(=S)NCCCC | -32.4 |
| C=CNC(=S)NC1CCC1 + O (water) → OCCNC(=S)NC1CCC1 | -7.5 |
| C=CNC(=S)NC1CCC1 + ClCl (chlorine) → C=CNC(=S)NC1CC(Cl)C1 + Cl (hydrogen chloride) | -31.1 |
| C=CNC(=S)NC1CCC1 + C=CC=C (1,3-butadiene) → S=C(NC1CC=CCC1)NC1CCC1 | -38.8 |
| C=CNC(=S)NC1CCC1 + BrBr (bromine) → S=C(NC(Br)CBr)NC1CCC1 | -27.3 |
| C=CNC(=S)NC1CCC1 + ClCl (chlorine) → C=CNC(=S)NC1(Cl)CCC1 + Cl (hydrogen chloride) | -33.0 |